Electron affinities of radicals (calculated, gas phase, 298.15 K, machine-learned potential, ±0.5 kcal/mol)

{"radical": "[NH]CN=CC=Cc1ccccc1", "anion": "[NH-]CN=CC=Cc1ccccc1", "electron_affinity_kcal_per_mol": 27.6}
{"radical": "CC[C](N)C(=O)NCOC(C)=O", "anion": "CC[C-](N)C(=O)NCOC(C)=O", "electron_affinity_kcal_per_mol": 24.6}
{"radical": "CCC(N)C(=O)[N]COC(C)=O", "anion": "CCC(N)C(=O)[N-]COC(C)=O", "electron_affinity_kcal_per_mol": 74.0}
{"radical": "[CH2]C(=O)OCNC(=O)C(N)CC", "anion": "[CH2-]C(=O)OCNC(=O)C(N)CC", "electron_affinity_kcal_per_mol": 51.6}